## Computed electron affinities of radicals (isolated molecules, 298.15 K, ±0.5 kcal/mol)

radical: anion | electron affinity (kcal/mol)
CN(C)C1CCC(=O)C(C[NH])C1: CN(C)C1CCC(=O)C(C[NH-])C1 | 26.7
CN(C)C1CCC(=O)[C](CN)C1: CN(C)C1CCC(=O)[C-](CN)C1 | 42.0
CN(C)C1C[CH]C(=O)C(CN)C1: CN(C)C1C[CH-]C(=O)C(CN)C1 | 42.8
CCC(Oc1nnn[nH]1)c1c(N[CH]C(=O)O)nc2ncoc2c1Cl: CCC(Oc1nnn[nH]1)c1c(N[CH-]C(=O)O)nc2ncoc2c1Cl | 59.3
CCC(OC1=NN=N[N]1)c1c(NCC(=O)O)nc2ncoc2c1Cl: CCC(Oc1nnn[n-]1)c1c(NCC(=O)O)nc2ncoc2c1Cl | 96.5